Reaction thermochemistry (computed, gas phase, 298.15 K, machine-learned potential, ±0.5 kcal/mol)

reaction: type; ΔH (kcal/mol); Gibbs energy of reaction (kcal/mol)
C#CC1CCSC1 + ClCl → C#CC1CSCC1Cl + Cl: chlorination of a saturated carbon; -29.5; -28.6
C#CC1CCSC1 + C → C#C + CC1CCSC1: exchange of groups with methane; 6.1; 6.2
NC(=O)C=O + C → CC=O + NC=O: exchange of groups with methane; 4.6; 2.1
NC(=O)C=O + NO → NC(=O)C=NO + O: oxime formation; -15.3; -14.2